Bond lengths and angles, calculated (isolated molecules, atoms numbered as in the SMILES, hydrogens last):

C=C/C=C(/CC#N)C(=O)NC(C)=O:

bond: length (Å)
- C1=C2: 1.339
- C2-C3: 1.455
- C3=C4: 1.345
- C4-C5: 1.512
- C5-C6: 1.459
- C6#N7: 1.156
- C4-C8: 1.496
- C8=O9: 1.214
- C8-N10: 1.379
- N10-C11: 1.405
- C11-C12: 1.496
- C11=O13: 1.209

angle: value (degrees)
- C1-C2-C3: 121.3
- C2-C3-C4: 128.1
- C3-C4-C5: 123.1
- C3-C4-C8: 125.4
- C5-C4-C8: 111.3
- C4-C5-C6: 113.3
- C5-C6-N7: 178.5
- C4-C8-O9: 120.8
- C4-C8-N10: 115.2
- O9-C8-N10: 124.0
- C8-N10-C11: 129.5
- N10-C11-C12: 118.5
- N10-C11-O13: 117.5
- C12-C11-O13: 124.0

C=C/C=C(\CC#N)C(=O)NC(C)=O:

bond: length (Å)
- C1=C2: 1.339
- C2-C3: 1.450
- C3=C4: 1.346
- C4-C5: 1.512
- C5-C6: 1.464
- C6#N7: 1.156
- C4-C8: 1.494
- C8=O9: 1.215
- C8-N10: 1.379
- N10-C11: 1.404
- C11-C12: 1.496
- C11=O13: 1.209

angle: value (degrees)
- C1-C2-C3: 122.0
- C2-C3-C4: 125.1
- C3-C4-C5: 122.9
- C3-C4-C8: 122.5
- C5-C4-C8: 114.4
- C4-C5-C6: 111.9
- C5-C6-N7: 178.6
- C4-C8-O9: 120.9
- C4-C8-N10: 115.5
- O9-C8-N10: 123.6
- C8-N10-C11: 129.4
- N10-C11-C12: 118.7
- N10-C11-O13: 117.5
- C12-C11-O13: 123.8

C=C/C=C(/CC#N)C(=O)O:

bond: length (Å)
- C1=C2: 1.340
- C2-C3: 1.450
- C3=C4: 1.348
- C4-C5: 1.515
- C5-C6: 1.460
- C6#N7: 1.156
- C4-C8: 1.482
- C8=O9: 1.205
- C8-O10: 1.355

angle: value (degrees)
- C1-C2-C3: 120.1
- C2-C3-C4: 128.5
- C3-C4-C5: 122.3
- C3-C4-C8: 122.5
- C5-C4-C8: 115.3
- C4-C5-C6: 113.2
- C5-C6-N7: 179.1
- C4-C8-O9: 127.2
- C4-C8-O10: 111.2
- O9-C8-O10: 121.6

C=C/C=C(\CC#N)C(=O)OC(F)(F)F:

bond: length (Å)
- C1=C2: 1.340
- C2-C3: 1.448
- C3=C4: 1.347
- C4-C5: 1.512
- C5-C6: 1.464
- C6#N7: 1.156
- C4-C8: 1.474
- C8=O9: 1.196
- C8-O10: 1.383
- O10-C11: 1.370
- C11-F12: 1.321
- C11-F13: 1.320
- C11-F14: 1.321

angle: value (degrees)
- C1-C2-C3: 121.5
- C2-C3-C4: 124.8
- C3-C4-C5: 123.7
- C3-C4-C8: 121.6
- C5-C4-C8: 114.7
- C4-C5-C6: 112.2
- C5-C6-N7: 178.7
- C4-C8-O9: 125.4
- C4-C8-O10: 111.6
- O9-C8-O10: 123.0
- C8-O10-C11: 117.9
- O10-C11-F12: 106.3
- O10-C11-F13: 112.1
- O10-C11-F14: 112.1